**Calculated acidities (isolated molecules, 298.15 K, ±0.5 kcal/mol)**

CNC(=O)C(N)CCO

ion formed	atom	deprotonation enthalpy (kcal/mol)
C[N-]C(=O)C(N)CCO	N	349.5
CNC(=O)[C-](N)CCO	C	368.5

CNC(=O)C(N)CN

ion formed	atom	deprotonation enthalpy (kcal/mol)
C[N-]C(=O)C(N)CN	N	357.5
CNC(=O)C([NH-])CN	N	375.9
CNC(=O)[C-](N)CN	C	377.7